Vibrations of C#CN(C(C)=O)c1cccc2c1CCCC2, C14H15NO (calculated, gas phase, harmonic)

Frequencies (harmonic, cm-1): 30, 68, 74, 99, 112, 133, 150, 153, 235, 267, 305, 312, 332, 405, 430, 435, 467, 480, 508, 522, 537, 573, 585, 605, 619, 648, 675, 727, 784, 793, 827, 846, 891, 911, 928, 940, 988, 990, 1019, 1059, 1060, 1092, 1106, 1110, 1162, 1175, 1190, 1209, 1218, 1243, 1282, 1294, 1308, 1324, 1332, 1370, 1377, 1384, 1394, 1409, 1474, 1478, 1486, 1488, 1498, 1502, 1507, 1510, 1629, 1651, 1772, 2199, 3017, 3025, 3032, 3033, 3058, 3072, 3072, 3087, 3089, 3130, 3170, 3178, 3191, 3207, 3471
Zero-point energy: 6.976 eV
Entropy at 298.15 K (vibrations below 60 cm^-1 counted as 60): 504.4 J/(mol K)
Rotational constants (GHz): 0.830, 0.423, 0.347